Heats of reaction (calculated, isolated molecules, 298.15 K, ±1 kcal/mol)

reaction	type	heat of reaction (kcal/mol)	ΔG (kcal/mol)	log10 K
CC(=O)Nc1cnc(COc2ccccc2)o1 + nitric acid, O[N+](=O)[O-] → CC(=O)Nc1cnc(COc2ccccc2[N+](=O)[O-])o1 + water, O	nitration of the aromatic ring with nitric acid	-25.3	-23.6	17.3
CC(=O)Nc1cnc(OC2CCCCN2)nn1 + nitric acid, O[N+](=O)[O-] → CC(=O)Nc1nnc(OC2CCCCN2)nc1[N+](=O)[O-] + water, O	nitration of the aromatic ring with nitric acid	-16.7	-14.8	10.8